## Tautomeric equilibria, calculated (gas phase, 298.15 K, from a machine-learned potential, ±2 kJ/mol)

tautomer A,tautomer B,ΔH (A to B) (kJ/mol),ΔG (A to B) (kJ/mol)
C=CC1CCC(O)=C(C#N)C1,C=CC1CCC(=O)C(C#N)C1,-5.7,-6.0
C=CC1CC=C(O)C(C#N)C1,C=CC1CCC(=O)C(C#N)C1,-37.1,-37.1
C=CC1CCC(O)=C(C(=O)O)C1,C=CC1CCC(=O)C(C(=O)O)C1,14.6,13.5
C=CC1CC=C(O)C(=C(O)O)C1,C=CC1CCC(=O)C(C(=O)O)C1,-105.3,-103.8
C=CC1CC=C(O)C(C(=O)O)C1,C=CC1CCC(=O)C(C(=O)O)C1,-37.2,-37.0
C=CC1CC=C(O)C(C(=O)OC)C1,C=CC1CCC(=O)C(C(=O)OC)C1,-35.5,-37.9
C=CC1CC=C(O)C(=C(O)OC)C1,C=CC1CCC(=O)C(C(=O)OC)C1,-117.3,-117.5
C=CC1CCC(O)=C(C(=O)OC)C1,C=CC1CCC(=O)C(C(=O)OC)C1,13.3,10.1
C=CC1CCC(O)=C(C(C)(C)C)C1,C=CC1CCC(=O)C(C(C)(C)C)C1,-51.1,-51.2
C=CC1CC=C(O)C(C(C)(C)C)C1,C=CC1CCC(=O)C(C(C)(C)C)C1,-46.4,-47.0